Distorted molecules, computed positions (Å), displacements from the relaxed shape (Å), forces (eV/Å, ±0.009) and work on the way back, half of force times distance (eV). Atoms in the order of the SMILES, hydrogens last

COC(=O)[C@@H](CCO)C(=O)O:

C1: at (0.416, 2.821, -1.824); moved by (-0.107, -0.049, -0.044); force (-0.386, 3.565, 3.709); work (0.148)
O2: at (-0.153, 1.880, -0.783); moved by (-0.060, -0.095, 0.054); force (1.823, 2.278, -2.521); work (0.231)
C3: at (0.754, 1.053, -0.359); moved by (0.052, 0.030, 0.008); force (1.686, -0.373, -0.250); work (-0.037)
O4: at (2.015, 1.067, -0.613); moved by (0.146, 0.153, 0.072); force (-4.330, -0.408, 0.685); work (0.323)
C5: at (-0.081, 0.052, 0.430); moved by (-0.045, -0.026, -0.116); force (6.405, 3.348, 5.707); work (0.519)
C6: at (-0.438, -1.009, -0.344); moved by (0.258, -0.005, -0.003); force (-10.466, -2.313, -0.363); work (1.344)
C7: at (-1.637, -1.959, 0.475); moved by (0.013, -0.021, 0.077); force (-0.634, -1.977, -1.028); work (0.023)
O8: at (-1.047, -3.055, 1.202); moved by (-0.044, -0.098, 0.078); force (1.038, 3.820, 2.906); work (0.097)
C9: at (0.983, -0.364, 1.611); moved by (0.153, 0.191, -0.020); force (-24.534, -3.665, 7.706); work (2.304)
O10: at (0.363, -1.068, 2.748); moved by (0.037, -0.103, 0.100); force (2.546, 3.951, -5.052); work (0.409)
O11: at (2.047, -0.471, 1.439); moved by (-0.082, 0.205, 0.039); force (20.337, -2.036, -3.894); work (1.118)
H12: at (0.867, 2.282, -2.603); moved by (-0.013, -0.031, 0.039); force (-0.325, -0.707, -1.353); work (0.013)
H13: at (1.358, 3.424, -1.353); moved by (0.003, 0.037, -0.040); force (-2.460, -1.381, -0.802); work (0.013)
H14: at (-0.487, 3.570, -1.930); moved by (-0.230, 0.005, 0.133); force (2.105, -1.726, -0.609); work (0.287)
H15: at (-0.866, 0.533, 0.995); moved by (-0.041, -0.096, -0.059); force (-0.275, 0.142, -0.369); work (-0.010)
H16: at (0.131, -1.538, -0.977); moved by (0.056, 0.061, -0.144); force (2.338, -1.788, -1.887); work (-0.147)
H17: at (-1.366, -0.522, -0.883); moved by (-0.107, -0.043, 0.233); force (1.964, -0.780, -0.521); work (0.149)
H18: at (-2.406, -2.607, -0.240); moved by (-0.140, -0.164, 0.105); force (2.163, 2.204, 1.028); work (0.278)
H19: at (-2.364, -1.247, 1.085); moved by (-0.048, 0.107, 0.044); force (1.840, -1.190, -0.917); work (0.128)
H20: at (-0.562, -2.491, 2.023); moved by (0.073, 0.073, 0.102); force (-1.282, -2.012, -2.633); work (0.255)
H21: at (2.309, -0.354, 0.484); moved by (-0.035, -0.132, -0.076); force (0.447, 1.047, 0.462); work (0.094)

Sum of the work: 7.539 eV. Energy above the relaxed shape: 7.463 eV

O=C(CCCl)[C@@H](O)Cl:

O1: at (0.066, 0.500, 1.708); moved by (0.070, 0.048, 0.039); force (0.360, -3.118, -6.480); work (0.189)
C2: at (0.314, -0.032, 0.416); moved by (0.018, -0.071, -0.157); force (0.125, 4.653, 10.051); work (0.953)
C3: at (-0.673, -0.911, -0.194); moved by (-0.060, -0.057, 0.041); force (5.640, -0.657, -3.189); work (0.216)
C4: at (-1.839, -0.267, -0.444); moved by (0.104, -0.099, 0.020); force (-8.530, 4.906, 0.330); work (0.683)
Cl5: at (-1.773, 1.291, -1.592); moved by (-0.066, -0.016, -0.143); force (0.536, -1.458, 1.107); work (0.085)
C6: at (1.653, 0.492, 0.005); moved by (0.005, 0.062, 0.009); force (-1.118, -2.102, -1.194); work (0.073)
O7: at (2.219, 1.430, 0.777); moved by (-0.033, 0.031, 0.050); force (5.135, -1.262, -11.557); work (0.393)
Cl8: at (2.542, -1.264, -0.110); moved by (-0.038, -0.120, -0.117); force (-0.179, 1.241, 0.285); work (0.088)
H9: at (-0.801, -1.733, 0.431); moved by (-0.025, 0.035, 0.092); force (-0.131, -1.744, 0.693); work (-0.003)
H10: at (-0.277, -1.086, -1.228); moved by (-0.128, 0.036, -0.046); force (0.160, -1.142, 0.915); work (0.052)
H11: at (-2.316, 0.165, 0.527); moved by (0.071, 0.016, 0.052); force (0.810, -0.569, -1.732); work (0.021)
H12: at (-2.669, -0.794, -0.978); moved by (-0.036, 0.010, 0.030); force (1.163, -0.029, 0.574); work (0.012)
H13: at (1.484, 0.638, -1.063); moved by (-0.110, -0.073, -0.012); force (1.307, 0.996, -0.038); work (0.108)
H14: at (1.866, 1.491, 1.522); moved by (0.024, 0.117, -0.084); force (-5.277, 0.286, 10.235); work (0.476)

Sum of the work: 3.347 eV. Energy above the relaxed shape: 3.422 eV

CCc1ccon1:

C1: at (-1.409, -1.200, -0.057); moved by (0.085, 0.101, -0.043); force (-4.695, -1.429, 6.890); work (0.420)
C2: at (-0.129, -1.171, 0.628); moved by (-0.056, 0.004, 0.099); force (3.900, 0.869, -3.634); work (0.287)
C3: at (0.612, 0.109, 0.041); moved by (-0.005, 0.066, 0.031); force (2.391, -4.074, -1.010); work (0.156)
C4: at (0.283, 1.464, 0.280); moved by (0.007, 0.053, 0.057); force (-0.257, -1.479, -0.044); work (0.041)
C5: at (1.156, 2.105, -0.480); moved by (-0.057, 0.022, 0.001); force (2.796, 0.376, -2.570); work (0.077)
O6: at (2.027, 1.245, -1.149); moved by (-0.029, 0.013, -0.069); force (-0.624, 0.702, 0.079); work (-0.011)
N7: at (1.737, -0.127, -0.907); moved by (0.069, -0.056, -0.146); force (-4.661, 3.387, 4.289); work (0.569)
H8: at (-1.931, -2.210, 0.359); moved by (0.052, -0.026, -0.033); force (0.561, 2.236, -0.588); work (0.005)
H9: at (-1.531, -1.370, -1.003); moved by (-0.046, 0.012, 0.096); force (0.467, -0.395, -5.731); work (0.288)
H10: at (-2.106, -0.340, 0.243); moved by (-0.012, 0.091, -0.009); force (0.954, -1.163, -0.360); work (0.057)
H11: at (-0.204, -1.168, 1.683); moved by (-0.108, -0.041, 0.065); force (0.038, 0.033, 0.941); work (-0.028)
H12: at (0.495, -2.056, 0.218); moved by (-0.026, -0.013, -0.033); force (-0.804, 1.288, 1.156); work (0.017)
H13: at (-0.543, 1.849, 0.851); moved by (-0.012, 0.034, 0.044); force (0.129, -0.028, 0.069); work (0.000)
H14: at (1.342, 3.129, -0.806); moved by (-0.064, 0.001, -0.159); force (-0.195, -0.326, 0.510); work (0.034)

Sum of the work: 1.913 eV. Energy above the relaxed shape: 2.070 eV

C#CCC(=S)c1ccc(Cl)cc1:

C1: at (0.533, -2.254, 2.390); moved by (-0.287, 0.032, -0.056); force (2.325, -0.923, -1.276); work (0.313)
C2: at (1.121, -2.423, 1.293); moved by (0.115, -0.218, 0.034); force (-2.962, 0.965, 4.444); work (0.200)
C3: at (1.169, -1.994, -0.017); moved by (-0.083, 0.091, 0.161); force (8.161, -0.279, -1.688); work (0.487)
C4: at (1.564, -0.505, -0.294); moved by (0.090, 0.138, 0.313); force (0.589, -0.931, -3.560); work (0.595)
S5: at (2.878, -0.203, -1.261); moved by (-0.055, 0.005, -0.073); force (0.530, -0.105, 1.014); work (0.052)
C6: at (0.453, 0.376, -0.478); moved by (0.119, 0.089, 0.011); force (-5.130, -5.681, 2.813); work (0.543)
C7: at (-0.794, -0.335, -0.051); moved by (0.138, -0.170, 0.048); force (-1.681, 7.005, -1.056); work (0.737)
C8: at (-1.943, 0.922, 0.012); moved by (0.064, 0.213, 0.016); force (-2.106, -11.940, 1.970); work (1.323)
C9: at (-1.865, 2.146, -0.244); moved by (-0.049, 0.095, 0.053); force (4.445, 4.059, -2.897); work (-0.007)
Cl10: at (-3.215, 3.101, -0.425); moved by (-0.071, -0.046, -0.254); force (-0.965, 1.338, 0.102); work (0.009)
C11: at (-0.424, 2.549, -0.792); moved by (0.144, 0.019, -0.109); force (-14.983, 5.088, 3.570); work (1.225)
C12: at (0.338, 1.683, -0.933); moved by (-0.156, 0.033, -0.157); force (16.895, -8.402, -0.671); work (1.404)
H13: at (0.716, -2.267, 3.435); moved by (0.056, 0.095, -0.057); force (-0.555, -0.037, 0.501); work (0.032)
H14: at (0.438, -2.339, -0.583); moved by (0.032, 0.163, 0.147); force (-3.600, -1.006, -2.451); work (0.320)
H15: at (2.119, -2.681, -0.520); moved by (-0.017, -0.023, -0.073); force (-2.171, 2.017, 1.103); work (0.045)
H16: at (-1.278, -1.346, 0.090); moved by (-0.184, -0.143, -0.058); force (1.363, 1.370, 0.039); work (0.224)
H17: at (-2.978, 0.369, 0.230); moved by (0.003, 0.014, -0.068); force (2.073, 1.711, -0.317); work (-0.026)
H18: at (-0.356, 3.498, -0.827); moved by (0.084, -0.081, 0.075); force (1.150, 6.423, -0.904); work (0.246)
H19: at (1.589, 2.037, -0.976); moved by (0.120, 0.030, 0.099); force (-3.376, -0.673, -0.735); work (0.249)

Sum of the work: 7.970 eV. Energy above the relaxed shape: 8.274 eV